Interaction energies (computed, gas phase, molecules kept rigid in the shapes that they have in contact, zero with the same shapes far apart, ±0.4 kJ/mol)

NCC(F)(F)F and c1cnc[nH]1, H···N

distance (Å)	energy (kJ/mol)
1.73	-12
1.93	-25
2.13	-28
2.33	-27
2.53	-24
2.83	-18
3.13	-14
3.63	-9
4.13	-5
5.13	-3
6.13	-1
8.13	-1

CS[C@@H](C)CO and N#Cc1ccccc1, O···C

distance (Å)	energy (kJ/mol)
2.88	-13
3.08	-24
3.28	-27
3.48	-26
3.68	-23
3.98	-18
4.28	-13
4.78	-8
5.28	-5
6.28	-2
7.28	-1
9.28	0

CCC(F)F and CC=O, F···C

distance (Å)	energy (kJ/mol)
2.57	-8
2.77	-16
2.97	-18
3.17	-17
3.37	-15
3.67	-12
3.97	-9
4.47	-6
4.97	-4
5.97	-2
6.97	-1
8.97	0